Vibrations, computed (isolated molecules, harmonic)

FC(F)(F)Oc1cc(/C=N/c2cnno2)c2cccnc2c1, C13H7F3N4O2

Frequencies (harmonic, cm-1): 19, 26, 50, 57, 62, 100, 115, 126, 170, 179, 212, 269, 295, 305, 320, 357, 415, 437, 448, 492, 508, 527, 566, 587, 594, 614, 628, 658, 660, 680, 697, 720, 731, 777, 788, 822, 824, 832, 895, 906, 907, 929, 973, 986, 1005, 1020, 1023, 1040, 1058, 1099, 1115, 1170, 1193, 1218, 1224, 1237, 1252, 1269, 1306, 1314, 1345, 1364, 1400, 1408, 1422, 1430, 1460, 1492, 1545, 1614, 1623, 1643, 1647, 1667, 3087, 3169, 3197, 3206, 3242, 3250, 3305
Zero-point energy: 120.5 kcal/mol
Entropy at 298.15 K (vibrations below 60 cm^-1 counted as 60): 565.8 J/(mol K)
Rotational constants (GHz): 0.453, 0.134, 0.106

FC(F)(F)Oc1cc(/C=N\c2cnno2)c2cccnc2c1, C13H7F3N4O2

Frequencies (harmonic, cm-1): 18, 32, 39, 64, 66, 107, 118, 142, 154, 201, 234, 250, 284, 309, 317, 431, 443, 449, 465, 502, 517, 526, 544, 572, 602, 625, 629, 644, 663, 678, 684, 719, 734, 778, 784, 799, 820, 835, 890, 900, 908, 922, 955, 974, 975, 1003, 1020, 1032, 1049, 1088, 1114, 1164, 1190, 1216, 1225, 1236, 1244, 1256, 1304, 1307, 1348, 1364, 1400, 1405, 1419, 1426, 1458, 1491, 1544, 1592, 1623, 1648, 1658, 1684, 3125, 3171, 3195, 3197, 3214, 3244, 3304
Zero-point energy: 120.5 kcal/mol
Entropy at 298.15 K (vibrations below 60 cm^-1 counted as 60): 558.5 J/(mol K)
Rotational constants (GHz): 0.539, 0.168, 0.149